**Electron affinities of radicals (computed, isolated molecules, 298.15 K, from a machine-learned potential, ±0.5 kcal/mol)**

radical	anion	electron affinity (kcal/mol)
C=CC=C(C(N)=O)C(=O)[C](C)C	C=CC=C(C(N)=O)C(=O)[C-](C)C	50.6
C=CC=C(C(C)=O)C(=O)[C]1CC1	C=CC=C(C(C)=O)C(=O)[C-]1CC1	52.4
[CH2]C(=O)C(=CC=C)C(=O)C1CC1	C=CC=C(C([CH2-])=O)C(=O)C1CC1	54.0
C=CC=C(C([NH])=O)C(=O)C(C)C	C=CC=C(C([NH-])=O)C(=O)C(C)C	77.9